Proton affinities of CSCC(=O)N(C)CC1CC1 (computed, isolated molecules, 298.15 K, ±2 kJ/mol):

ion formed: atom, proton affinity (kJ/mol)
- CSCC(=[OH+])N(C)CC1CC1: O, 938.0